Bonds broken and formed (calculated, gas phase, 298.15 K, bond dissociation enthalpies in kJ/mol, from a machine-learned potential, ±2 kJ/mol)

CN(C)c1ccc(C#N)[nH]1 + S (hydrogen sulfide) -> CN(C)c1ccc(S)[nH]1 + C#N (hydrogen cyanide)
Broken: C-C in CN(C)c1ccc(C#N)[nH]1 594.6, S-H in S (hydrogen sulfide) 380.5
Formed: C-S in CN(C)c1ccc(S)[nH]1 399.5, C-H in C#N (hydrogen cyanide) 528.3
ΔH = 975.1 - 927.8 = 47.3 kJ/mol